# Calculated proton affinities (gas phase, 298.15 K, from a machine-learned potential, ±0.02 eV)

## O=C(S)CC(=O)CCl

| ion formed | atom | proton affinity (eV) |
| --- | --- | --- |
| O=C(CCl)CC(=[OH+])S | O | 8.603 |
| O=C(S)CC(=[OH+])CCl | O | 8.267 |
| O=C([SH2+])CC(=O)CCl | S | 7.757 |

## CC(C)CSCC(C)C

| ion formed | atom | proton affinity (eV) |
| --- | --- | --- |
| CC(C)C[SH+]CC(C)C | S | 9.020 |

## ONCc1ccccn1

| ion formed | atom | proton affinity (eV) |
| --- | --- | --- |
| ONCc1cccc[nH+]1 | N | 9.930 |
| O[NH2+]Cc1ccccn1 | N | 9.616 |

## O=C(O)N1CC1Cl

| ion formed | atom | proton affinity (eV) |
| --- | --- | --- |
| OC(=[OH+])N1CC1Cl | O | 8.413 |

## OCC(Cl)CO

| ion formed | atom | proton affinity (eV) |
| --- | --- | --- |
| OCC(Cl)C[OH2+] | O | 8.564 |

## [O-][O+]=CC(F)F

| ion formed | atom | proton affinity (eV) |
| --- | --- | --- |
| [O-][OH+2]=CC(F)F | O | 5.501 |